## Calculated conformers of CC[C@@]12[C@H](CCN1C(=O)c1[nH]ccc1C(=O)OC)NCC[C@@H]2F (isolated molecules, atoms numbered as in the SMILES, hydrogens last, ±0.4 kJ/mol)

conformer  shape                                                                                                                                                                                  relative energy (kJ/mol)
1          C1-C2-C3-C4 -153°; C6-N7-C8-O9 167°; N7-C8-C10-N11 134°; C13-C14-C15-O16 177°; C14-C15-O17-C18 179°; C2 on C3 axial; N7 on C3 equatorial; C5 on C4 equatorial; F23 on C22 equatorial   0.0
2          C1-C2-C3-C4 -153°; C6-N7-C8-O9 166°; N7-C8-C10-N11 134°; C13-C14-C15-O16 176°; C14-C15-O17-C18 179°; C2 on C3 axial; N7 on C3 equatorial; C5 on C4 equatorial; F23 on C22 equatorial   0.4
3          C1-C2-C3-C4 -157°; C6-N7-C8-O9 7°; N7-C8-C10-N11 -114°; C13-C14-C15-O16 3°; C14-C15-O17-C18 179°; C2 on C3 axial; N7 on C3 equatorial; C5 on C4 equatorial; F23 on C22 equatorial      2.7
4          C1-C2-C3-C4 -153°; C6-N7-C8-O9 168°; N7-C8-C10-N11 130°; C13-C14-C15-O16 -11°; C14-C15-O17-C18 -179°; C2 on C3 axial; N7 on C3 equatorial; C5 on C4 equatorial; F23 on C22 equatorial  6.4
5          C1-C2-C3-C4 73°; C6-N7-C8-O9 157°; N7-C8-C10-N11 137°; C13-C14-C15-O16 174°; C14-C15-O17-C18 179°; C2 on C3 axial; N7 on C3 equatorial; C5 on C4 equatorial; F23 on C22 equatorial     12.1